Conformers of CC(C)CC(=O)CBr, calculated (gas phase, atoms numbered as in the SMILES, hydrogens last, ±0.004 eV)

| conformer | shape | relative energy (eV) |
| --- | --- | --- |
| 1 | C1-C2-C4-C5 169°; C2-C4-C5-O6 -24°; C4-C5-C7-Br8 -75° | 0.000 |
| 2 | C1-C2-C4-C5 68°; C2-C4-C5-O6 17°; C4-C5-C7-Br8 -52° | 0.013 |
| 3 | C1-C2-C4-C5 65°; C2-C4-C5-O6 -95°; C4-C5-C7-Br8 73° | 0.043 |
| 4 | C1-C2-C4-C5 -58°; C2-C4-C5-O6 -19°; C4-C5-C7-Br8 -77° | 0.070 |
| 5 | C1-C2-C4-C5 -57°; C2-C4-C5-O6 -75°; C4-C5-C7-Br8 71° | 0.073 |